Acidities of CC(=O)NCNCN(C)C (computed, isolated molecules, 298.15 K, machine-learned potential, ±0.02 eV)

ion formed: atom, deprotonation enthalpy (eV)
CC(=O)[N-]CNCN(C)C: N, 15.566
[CH2-]C(=O)NCNCN(C)C: C, 16.184
CC(=O)NC[N-]CN(C)C: N, 16.205